Reaction thermochemistry, calculated (isolated molecules, 298.15 K, ±2 kJ/mol)

reaction                                                                                type                                                reaction enthalpy (kJ/mol)  ΔG (kJ/mol)  log10 K
C=CCSC=COC + hydrogen bromide, Br -> C=CCSCC(Br)OC                                      addition of hydrogen bromide to the C=C bond        -67.1                       -19.8        3.5
C=CCSC=COC + bromine, BrBr -> COC=CSCC(Br)CBr                                           addition of bromine to the C=C bond                 -119.0                      -68.1        11.9
C=CCSC=COC + methane, C -> propene, C=CC + COC=CSC                                      exchange of groups with methane                     24.4                        11.5         -2.0
C=CCSC=COC + chlorine, ClCl -> C=CCSC=COCCl + hydrogen chloride, Cl                     chlorination of a saturated carbon                  -124.7                      -120.4       21.1
C#CC=CCC(C)C + hydrogen chloride, Cl -> C#CC(Cl)CCC(C)C                                 addition of hydrogen chloride to the C=C bond       -35.1                       9.4          -1.6
C#CC=CCC(C)C + hydrogen chloride, Cl -> C#CCC(Cl)CC(C)C                                 addition of hydrogen chloride to the C=C bond       -50.0                       -4.3         0.7
C#CC=CCC(C)C + 1,3-butadiene, C=CC=C -> C#CC1CC=CCC1CC(C)C                              Diels-Alder reaction with 1,3-butadiene             -151.6                      -88.6        15.5
C#CC=CCC(C)C + hydrogen bromide, Br -> C#CC(Br)CCC(C)C                                  addition of hydrogen bromide to the C=C bond        -45.6                       -1.0         0.2
C1CC(C2CC2)=NN1 + chlorine, ClCl -> ClC1CC1C1=NNCC1 + hydrogen chloride, Cl             chlorination of a saturated carbon                  -119.8                      -117.7       20.6
C1CC(C2CC2)=NN1 + hydrogen, [H][H] -> CC(C)C1=NNCC1                                     opening of the three-membered ring with hydrogen    -156.4                      -122.8       21.5
C1CC(C2CC2)=NN1 + hydrogen, [H][H] -> CCCC1=NNCC1                                       opening of the three-membered ring with hydrogen    -152.1                      -119.4       20.9
C1CC(C2CC2)=NN1 + chlorine, ClCl -> ClC1(C2=NNCC2)CC1 + hydrogen chloride, Cl           chlorination of a saturated carbon                  -122.9                      -119.6       21.0
C#Cc1nc(CC)co1 + chlorine, ClCl -> C#Cc1nc(CCCl)co1 + hydrogen chloride, Cl             chlorination of a saturated carbon                  -119.8                      -116.8       20.5
C#Cc1nc(CC)co1 + chlorine, ClCl -> C#Cc1nc(CC)c(Cl)o1 + hydrogen chloride, Cl           chlorination of the aromatic ring                   -107.9                      -106.2       18.6
C#Cc1nc(CC)co1 + nitric acid, O[N+](=O)[O-] -> C#Cc1nc(CC)c([N+](=O)[O-])o1 + water, O  nitration of the aromatic ring with nitric acid     -96.9                       -91.1        16.0
C#Cc1nc(CC)co1 + hydrogen, [H][H] -> C=Cc1nc(CC)co1                                     hydrogenation of the C#C bond to C=C                -195.1                      -157.6       27.6
NCC(O)CBr -> NCC=CBr + water, O                                                         loss of water                                       63.9                        14.6         -2.6
NCC(O)CBr -> NC=CCBr + water, O                                                         loss of water                                       26.4                        -21.4        3.8
NCC(O)CBr + ammonia, N -> NCC(O)CN + hydrogen bromide, Br                               exchange of bromine for amino                       19.3                        22.7         -4.0
NCC(O)CBr + hydrogen chloride, Cl -> NCC(O)CCl + hydrogen bromide, Br                   exchange of bromine for chlorine                    9.3                         9.2          -1.6
CP(C)COO + dimethyl sulfide, CSC -> CP(C)CO + dimethyl sulfoxide, CS(C)=O               oxidation of dimethyl sulfide by the hydroperoxide  -185.7                      -182.4       32.0
CP(C)COO + hydrogen, [H][H] -> CP(C)CO + water, O                                       reduction of the hydroperoxide with hydrogen        -313.3                      -320.9       56.2
CP(C)COO + chlorine, ClCl -> CP(C)C(Cl)OO + hydrogen chloride, Cl                       chlorination of a saturated carbon                  -136.9                      -132.4       23.2
CP(C)COO -> CP(C)C=O + water, O                                                         loss of water from the hydroperoxide                -237.9                      -283.2       49.6